**Computed geometry (gas phase, Å, at the energy minimum)**

C[C@H]1CCC[C@H](N[C@]23C[C@H](N(C)C)CC[C@H]2[C@H](C)SO3)C1, C17H32N2OS:

Rotational constants (GHz): 0.372, 0.200, 0.156

53
C17H32N2OS
H -1.10 -1.65 -0.19
H 1.81 -1.62 0.03
H 4.89 0.69 -0.51
C -0.18 -2.02 0.28
H 2.76 -0.14 -1.26
C -1.29 -4.26 1.86
H -1.39 -2.81 3.43
H -2.41 4.78 -1.44
C -1.15 -4.35 0.35
C -1.43 4.33 -1.25
H -2.14 -4.86 2.20
H -1.10 0.58 0.23
H -1.00 4.81 -0.35
H -2.08 -4.04 -0.14
H 2.49 1.73 -2.87
H -2.13 2.96 0.97
C -2.53 2.66 -0.01
H 0.94 -3.84 0.26
H -2.82 1.61 0.04
C -0.00 -3.47 -0.15
C 4.45 1.69 -0.50
H 0.63 -2.26 2.24
H 2.57 2.62 -0.04
H 1.23 3.46 -1.84
O 1.14 0.66 1.21
H 4.54 2.11 -1.50
N 0.93 -1.25 -0.29
C -1.46 -2.81 2.34
H 0.08 -3.52 -1.24
H -0.79 4.56 -2.10
N -1.58 2.89 -1.09
H 0.07 2.69 -2.90
C 1.64 1.38 -2.27
H -0.76 0.28 -1.48
H -0.39 -4.67 2.33
C 2.99 1.62 -0.10
H 1.14 0.61 -2.86
C -2.83 -2.24 1.97
C -0.28 2.28 -0.83
H -2.93 -1.22 2.35
C -0.32 -1.94 1.80
H 5.02 2.31 0.18
H -3.43 3.24 -0.20
H -0.98 -5.39 0.05
C -0.40 0.78 -0.58
H -3.63 -2.85 2.41
C 0.67 2.54 -2.01
H -2.99 -2.21 0.90
C 0.94 0.17 -0.17
H -0.46 -0.90 2.11
C 2.14 0.72 -0.99
S 2.76 0.83 1.51
H 0.15 2.73 0.09

C[C@H]1CCC[C@H](N[C@@]23C[C@H](N(C)C)CC[C@@H]2[C@H](C)SO3)C1, C17H32N2OS:

Rotational constants (GHz): 0.435, 0.182, 0.153

53
C17H32N2OS
H -1.17 -0.43 -1.46
C -1.74 -1.21 -4.11
H -3.36 0.53 -2.49
C -1.08 -3.44 1.50
H -2.07 -3.12 1.84
C 2.58 2.41 3.75
H -2.44 -1.36 -4.94
C -0.37 -1.01 0.93
N 2.72 1.20 2.97
H -0.61 0.26 -5.15
H -2.14 1.69 -0.67
S 1.11 -2.91 -0.09
H 0.49 1.32 -3.30
H -2.95 1.11 -4.86
H -1.19 2.58 -1.85
C -0.55 -2.47 0.47
H -1.19 -2.48 -0.42
C -0.11 -0.84 2.42
H 2.17 -0.09 4.59
C -2.78 1.42 -2.73
C 1.97 0.03 0.95
H -1.69 2.24 -4.38
C 1.59 1.02 2.05
H -0.43 -3.52 2.36
H 3.10 -0.84 3.28
H -1.28 -0.45 0.69
C 2.97 0.07 3.85
N 0.36 0.74 -0.68
C 0.79 -0.38 0.09
H 3.89 0.26 4.40
C -2.17 1.29 -4.12
H 1.44 1.99 1.59
H 2.75 0.47 0.32
H 0.70 -1.51 2.74
H -1.19 -4.43 1.06
H 3.49 2.57 4.34
H 0.31 0.77 3.80
H -1.00 -1.13 2.98
H -0.98 -1.98 -4.17
H -2.29 -1.36 -3.19
C -1.12 0.18 -4.19
H -0.55 1.25 2.35
C -1.70 1.63 -1.67
O 1.27 -1.43 -0.83
H 1.16 1.21 -1.08
H 0.66 -0.43 -3.10
C -0.67 0.51 -1.70
H 2.39 -0.88 1.38
C 0.26 0.61 2.72
C -0.06 0.39 -3.10
H -3.49 2.26 -2.71
H 2.45 3.27 3.09
H 1.73 2.39 4.45

C[C@H]1CCC[C@H](N[C@@]23C[C@@H](N(C)C)CC[C@H]2[C@@H](C)SO3)C1, C17H32N2OS:

Rotational constants (GHz): 0.296, 0.275, 0.179

53
C17H32N2OS
H -2.72 -2.33 -0.77
H -1.78 -2.96 -2.11
S -2.73 -1.36 2.36
H -2.56 0.67 3.66
H -1.97 -0.31 0.08
H 3.43 2.38 0.42
H 0.82 1.44 -0.09
H -4.41 1.01 2.03
C 3.85 1.61 1.07
H -0.31 -2.44 -0.30
C 0.80 0.29 -3.91
H 4.82 -0.74 1.24
C -0.70 -1.60 -0.87
H 3.95 -0.46 2.76
O -1.13 -1.76 2.08
C -2.41 0.44 2.60
C -0.42 1.86 1.63
H -0.38 0.40 3.20
H -0.48 0.77 -2.26
C -0.51 -0.63 1.40
H 3.91 2.01 2.10
H -0.36 2.63 2.41
H 1.19 -1.44 2.35
H -3.25 2.33 2.00
C -2.00 -2.06 -1.54
H 1.07 -0.56 -4.53
H -1.93 0.18 -4.18
N 3.08 0.38 1.00
C -0.92 0.56 2.26
C 1.75 0.52 1.60
C 3.83 -0.67 1.68
H 3.34 -1.63 1.57
H -3.25 1.13 0.71
C 0.99 -0.82 1.48
C 0.31 -1.18 -1.93
H 0.59 -2.06 -2.52
H 1.71 0.66 -3.44
C -2.56 -1.00 -2.48
H -2.87 -0.11 -1.92
H -1.29 -1.46 -4.16
H -1.13 2.22 0.88
C -0.24 -0.10 -2.87
C -3.39 1.27 1.78
H 4.87 1.41 0.73
H 0.42 1.08 -4.57
C -1.53 -0.59 -3.52
H 1.88 0.76 2.68
H 1.23 -0.81 -1.46
N -0.98 -0.48 0.05
H 1.36 -1.34 0.60
C 0.95 1.66 0.97
H -3.46 -1.38 -2.97
H 1.51 2.60 1.04

C[C@H]1CCC[C@@H](NN)C1, C7H16N2:

Rotational constants (GHz): 2.409, 1.134, 0.824

25
C7H16N2
C 0.30 1.27 1.19
C 0.18 -0.15 -0.86
H 1.42 -1.26 1.35
H 1.27 -0.13 -0.96
H -1.19 0.08 2.17
C -0.26 1.16 -0.22
C -0.11 0.08 2.05
H -0.18 -2.77 -1.67
H -1.47 2.16 -2.14
H -1.36 1.15 -0.15
N 0.20 2.30 -1.01
H -0.06 -3.53 -0.08
H 0.07 3.14 -0.47
H -1.32 -1.38 0.05
H 1.33 -2.67 -0.76
H 0.32 0.17 3.05
C 0.24 -2.66 -0.67
C -0.22 -1.36 -0.02
H 1.39 1.33 1.12
H -0.04 2.21 1.65
H -0.24 -0.24 -1.86
C 0.33 -1.23 1.40
H -0.07 1.93 -2.94
H 0.01 -2.08 2.00
N -0.52 2.49 -2.23

C[C@H]1CCC[C@H](NO)[C@@H]1[C@H](NO)c1cnccn1, C12H20N4O2:

Rotational constants (GHz): 0.605, 0.359, 0.265

38
C12H20N4O2
C -2.59 1.13 -0.92
H -3.59 0.91 -1.31
H -2.98 -0.08 1.63
C 0.30 0.71 -0.88
C -2.00 -0.14 -0.31
H -0.32 2.75 -0.77
N 3.68 -1.69 0.14
C -1.72 1.71 -2.02
H -0.69 0.96 0.98
H 5.31 -0.77 1.01
N 0.57 -0.37 -1.84
H -1.70 1.02 -2.87
H 2.31 -0.51 -2.59
H 0.35 2.29 -2.33
C -0.59 0.16 0.24
H -0.22 -1.96 0.48
H 1.27 0.97 -0.46
C 0.05 -1.03 0.98
O -0.41 0.05 3.07
C 1.56 -0.97 1.01
H -0.23 -0.49 -2.44
H -3.98 -0.72 0.32
C 2.35 -1.75 0.16
H 0.53 0.22 3.20
H -1.91 -0.89 -1.10
N 2.14 -0.15 1.89
C -0.30 1.96 -1.52
O 1.58 0.10 -2.75
C 4.23 -0.84 1.01
C 3.47 -0.09 1.89
C -2.97 -0.70 0.73
N -0.37 -1.22 2.38
H 3.94 0.57 2.61
H 1.87 -2.43 -0.54
H -2.15 2.64 -2.40
H -2.73 -1.72 1.02
H -2.71 1.87 -0.12
H -1.35 -1.48 2.39